# Enthalpies of isomers (computed, isolated molecules, 298.15 K)

## C14H16O3 (±1.1 kJ/mol)

isomer	enthalpy above the lowest of these (kJ/mol)
O=C(/C=C\[C@H](O)C1CCC1)Oc1ccccc1	1
O=C(/C=C/[C@H](O)C1CCC1)Oc1ccccc1	0

## C5H8FNO2 (±0.8 kJ/mol)

isomer	enthalpy above the lowest of these (kJ/mol)
N#CC[C@H](O)[C@H](O)CF	0
N#CC[C@H](O)[C@@H](O)CF	0

## C10H6ClNO2 (±3 kJ/mol)

isomer	enthalpy above the lowest of these (kJ/mol)
N#CC(=O)CC(=O)c1ccc(Cl)cc1	59
N#Cc1ccc(C(=O)CC(=O)Cl)cc1	0

## C3H10OSi (±1 kJ/mol)

isomer	enthalpy above the lowest of these (kJ/mol)
CCOC[SiH3]	163
COCC[SiH3]	156
COC[SiH2]C	134
C[C@H]([SiH3])CO	122
OCCC[SiH3]	119
C[SiH2]CCO	77
CCCO[SiH3]	22
CC[SiH2]OC	0